# Effects of one substituent (computed, gas phase, 298.15 K, ±2 kJ/mol)

## Addition of bromine to the C=C bond with BrBr

substituent,molecule,product,reaction enthalpy (kJ/mol)
phenoxy,C[Si](C)(C)C1C=C1Oc1ccccc1,C[Si](C)(C)C1C(Br)C1(Br)Oc1ccccc1,-226.9
H,C[Si](C)(C)C1C=C1,C[Si](C)(C)C1C(Br)C1Br,-224.3
difluoromethyl,C[Si](C)(C)C1C=C1C(F)F,C[Si](C)(C)C1C(Br)C1(Br)C(F)F,-220.9
ethyl,CCC1=CC1[Si](C)(C)C,CCC1(Br)C(Br)C1[Si](C)(C)C,-219.7
carbamoyl,C[Si](C)(C)C1C=C1C(N)=O,C[Si](C)(C)C1C(Br)C1(Br)C(N)=O,-217.4
formyl,C[Si](C)(C)C1C=C1C=O,C[Si](C)(C)C1C(Br)C1(Br)C=O,-215.6

## Oxime formation with NO

substituent,molecule,product,reaction enthalpy (kJ/mol)
carbamoyl,NC(=O)CC(=O)CC(=O)OO,NC(=O)CC(CC(=O)OO)=NO + O,-55.7
methylsulfonyl,CS(=O)(=O)CC(=O)CC(=O)OO,CS(=O)(=O)CC(CC(=O)OO)=NO + O,-53.8
cyano,N#CCC(=O)CC(=O)OO,N#CCC(CC(=O)OO)=NO + O,-52.8
methoxycarbonyl,COC(=O)CC(=O)CC(=O)OO,COC(=O)CC(CC(=O)OO)=NO + O,-50.7
H,CC(=O)CC(=O)OO,CC(CC(=O)OO)=NO + O,-50.2
isopropyl,CC(C)CC(=O)CC(=O)OO,CC(C)CC(CC(=O)OO)=NO + O,-46.4
hydroxymethyl,O=C(CCO)CC(=O)OO,O=C(CC(CCO)=NO)OO + O,-45.6